Calculated conformers (isolated molecules, atoms numbered as in the SMILES, hydrogens last, machine-learned potential, ±0.004 eV)

**NC(=O)c1[nH]ncc1OCC/N=C\n1cnnn1**

{"conformer": "1", "shape": "H19-N1-C2-O3 172°; N1-C2-C4-N5 -177°; C7-C8-O9-C10 43°; C8-O9-C10-C11 59°; O9-C10-C11-N12 59°", "relative_energy_ev": 0.000}
{"conformer": "2", "shape": "H19-N1-C2-O3 2°; N1-C2-C4-N5 170°; C7-C8-O9-C10 66°; C8-O9-C10-C11 84°; O9-C10-C11-N12 -75°", "relative_energy_ev": 0.017}
{"conformer": "3", "shape": "H19-N1-C2-O3 -6°; N1-C2-C4-N5 174°; C7-C8-O9-C10 34°; C8-O9-C10-C11 94°; O9-C10-C11-N12 -68°", "relative_energy_ev": 0.028}
{"conformer": "4", "shape": "H19-N1-C2-O3 177°; N1-C2-C4-N5 179°; C7-C8-O9-C10 -3°; C8-O9-C10-C11 -179°; O9-C10-C11-N12 69°", "relative_energy_ev": 0.099}
{"conformer": "5", "shape": "H19-N1-C2-O3 -4°; N1-C2-C4-N5 -178°; C7-C8-O9-C10 5°; C8-O9-C10-C11 178°; O9-C10-C11-N12 -69°", "relative_energy_ev": 0.127}

**NC(=O)c1c(C(F)(F)F)ncnc1S(=O)(=O)Nc1cccs1**

{"conformer": "1", "shape": "H23-N1-C2-O3 173°; N1-C2-C4-C5 -70°; C4-C5-C6-F7 79°; N12-C13-S14-O15 142°; C13-S14-N17-C18 61°; hydrogen bond N17-H···O3 2.01 Å", "relative_energy_ev": 0.000}
{"conformer": "2", "shape": "H23-N1-C2-O3 6°; N1-C2-C4-C5 -71°; C4-C5-C6-F7 -163°; N12-C13-S14-O15 142°; C13-S14-N17-C18 60°; hydrogen bond N17-H···O3 2.04 Å", "relative_energy_ev": 0.024}
{"conformer": "3", "shape": "H23-N1-C2-O3 -12°; N1-C2-C4-C5 78°; C4-C5-C6-F7 39°; N12-C13-S14-O15 -154°; C13-S14-N17-C18 -67°", "relative_energy_ev": 0.142}

**NC(=O)c1c(C(F)F)cnn1CCO[C@@H]1COc2[nH]ccc21**

{"conformer": "1", "shape": "H23-N1-C2-O3 -157°; N1-C2-C4-C5 -160°; C4-C5-C6-F7 74°; N10-N11-C12-C13 85°; N11-C12-C13-O14 78°; hydrogen bond N1-H···O14 1.88 Å", "relative_energy_ev": 0.000}
{"conformer": "2", "shape": "H23-N1-C2-O3 2°; N1-C2-C4-C5 -39°; C4-C5-C6-F7 68°; N10-N11-C12-C13 82°; N11-C12-C13-O14 64°", "relative_energy_ev": 0.030}
{"conformer": "3", "shape": "H23-N1-C2-O3 -10°; N1-C2-C4-C5 -147°; C4-C5-C6-F7 77°; N10-N11-C12-C13 77°; N11-C12-C13-O14 61°; hydrogen bond N1-H···O14 1.92 Å", "relative_energy_ev": 0.106}
{"conformer": "4", "shape": "H23-N1-C2-O3 -8°; N1-C2-C4-C5 -147°; C4-C5-C6-F7 78°; N10-N11-C12-C13 78°; N11-C12-C13-O14 68°; hydrogen bond N1-H···O14 1.90 Å", "relative_energy_ev": 0.120}
{"conformer": "5", "shape": "H23-N1-C2-O3 -8°; N1-C2-C4-C5 -146°; C4-C5-C6-F7 79°; N10-N11-C12-C13 79°; N11-C12-C13-O14 74°; hydrogen bond N1-H···O14 1.95 Å", "relative_energy_ev": 0.191}

**NC(=O)c1c(CCO)cccc1/N=N/c1nnc[nH]1**

{"conformer": "1", "shape": "H20-N1-C2-O3 -11°; N1-C2-C4-C5 136°; C4-C5-C6-C7 103°; C5-C6-C7-O8 -53°; C6-C7-O8-H26 -33°; hydrogen bond N1-H···N13 2.12 Å; hydrogen bond O8-H···O3 1.86 Å", "relative_energy_ev": 0.000}
{"conformer": "2", "shape": "H20-N1-C2-O3 -172°; N1-C2-C4-C5 105°; C4-C5-C6-C7 91°; C5-C6-C7-O8 65°; C6-C7-O8-H26 77°", "relative_energy_ev": 0.074}
{"conformer": "3", "shape": "H20-N1-C2-O3 -174°; N1-C2-C4-C5 113°; C4-C5-C6-C7 97°; C5-C6-C7-O8 -52°; C6-C7-O8-H26 -35°; hydrogen bond O8-H···O3 1.87 Å", "relative_energy_ev": 0.102}
{"conformer": "4", "shape": "H20-N1-C2-O3 -11°; N1-C2-C4-C5 139°; C4-C5-C6-C7 95°; C5-C6-C7-O8 -177°; C6-C7-O8-H26 73°; hydrogen bond N1-H···N13 2.08 Å", "relative_energy_ev": 0.117}
{"conformer": "5", "shape": "H20-N1-C2-O3 -11°; N1-C2-C4-C5 137°; C4-C5-C6-C7 97°; C5-C6-C7-O8 67°; C6-C7-O8-H26 -169°; hydrogen bond N1-H···N13 2.11 Å", "relative_energy_ev": 0.117}

**NC(=O)c1c(CCO)cccc1/N=N\c1nnc[nH]1**

{"conformer": "1", "shape": "H20-N1-C2-O3 172°; N1-C2-C4-C5 121°; C4-C5-C6-C7 97°; C5-C6-C7-O8 -52°; C6-C7-O8-H26 -35°; hydrogen bond N1-H···N16 2.06 Å; hydrogen bond O8-H···O3 1.86 Å", "relative_energy_ev": 0.000}
{"conformer": "2", "shape": "H20-N1-C2-O3 -170°; N1-C2-C4-C5 -121°; C4-C5-C6-C7 76°; C5-C6-C7-O8 60°; C6-C7-O8-H26 -68°; hydrogen bond N1-H···N16 2.10 Å", "relative_energy_ev": 0.126}

**NC(=O)c1c(CNCO)noc1C(F)(F)F**

{"conformer": "1", "shape": "H17-N1-C2-O3 5°; N1-C2-C4-C5 -24°; C4-C5-C6-N7 68°; C5-C6-N7-C8 59°; C6-N7-C8-O9 53°; hydrogen bond N1-H···N7 2.04 Å", "relative_energy_ev": 0.000}
{"conformer": "2", "shape": "H17-N1-C2-O3 176°; N1-C2-C4-C5 145°; C4-C5-C6-N7 109°; C5-C6-N7-C8 -79°; C6-N7-C8-O9 61°; hydrogen bond O9-H···O3 1.89 Å", "relative_energy_ev": 0.046}
{"conformer": "3", "shape": "H17-N1-C2-O3 -6°; N1-C2-C4-C5 24°; C4-C5-C6-N7 -68°; C5-C6-N7-C8 177°; C6-N7-C8-O9 55°; hydrogen bond N1-H···N7 2.02 Å", "relative_energy_ev": 0.066}
{"conformer": "4", "shape": "H17-N1-C2-O3 -167°; N1-C2-C4-C5 23°; C4-C5-C6-N7 -67°; C5-C6-N7-C8 176°; C6-N7-C8-O9 60°; hydrogen bond N1-H···N7 2.01 Å", "relative_energy_ev": 0.083}